**Tautomeric equilibria (computed, isolated molecules, 298.15 K, ±0.02 eV)**

tautomer A	tautomer B	ΔH (A to B) (eV)	ΔG (A to B) (eV)	B at equilibrium (%)
C=C(O)NCOC(=O)C(N)N	CC(=O)NCOC(=O)C(N)N	-1.028	-1.066	>99
CC(O)=NCOC(O)=C(N)N	CC(=O)NCOC(=O)C(N)N	-1.572	-1.592	>99
CC(=O)NCOC(O)=C(N)N	CC(=O)NCOC(=O)C(N)N	-1.001	-1.010	>99
COC(O)=COC(O)C(=O)C1CC1	COC(=O)COC(=O)C(O)C1CC1	-1.507	-1.505	>99
COC(O)=COC(=O)C(O)C1CC1	COC(=O)COC(=O)C(O)C1CC1	-1.203	-1.189	>99
COC(O)=COC(O)=C(O)C1CC1	COC(=O)COC(=O)C(O)C1CC1	-2.278	-2.256	>99
COC(=O)COC(O)=C(O)C1CC1	COC(=O)COC(=O)C(O)C1CC1	-1.096	-1.103	>99
O=NCC1CCSC1	ON=CC1CCSC1	-0.680	-0.670	>99
C=C(O)CNS(=O)(=O)CC(C)(C)C	CC(=O)CNS(=O)(=O)CC(C)(C)C	-0.435	-0.491	>99
CC(O)=CNS(=O)(=O)CC(C)(C)C	CC(=O)CNS(=O)(=O)CC(C)(C)C	-0.252	-0.310	>99